# Computed conformers (isolated molecules, atoms numbered as in the SMILES, hydrogens last, ±0.4 kJ/mol)

## N#C[C@](N)(F)CC=O

conformer: shape | relative energy (kJ/mol)
- 1: C2-C3-N4-H9 -179°; C2-C3-C6-C7 -179°; C3-C6-C7-O8 14°; hydrogen bond N4-H···O8 2.12 Å | 0.0
- 2: C2-C3-N4-H9 -51°; C2-C3-C6-C7 -67°; C3-C6-C7-O8 -11°; hydrogen bond N4-H···O8 2.17 Å | 9.5
- 3: C2-C3-N4-H9 -178°; C2-C3-C6-C7 57°; C3-C6-C7-O8 -6° | 13.2
- 4: C2-C3-N4-H9 -52°; C2-C3-C6-C7 -57°; C3-C6-C7-O8 8° | 14.8

## C#Cc1noc(Nc2ncn(C(=O)C[C@H](C)CC)n2)n1

- 1: O5-C6-N7-C8 -1°; C6-N7-C8-N9 -174°; C10-N11-C12-O13 -2°; N11-C12-C14-C15 -75°; C12-C14-C15-C16 -62° | 0.0
- 2: O5-C6-N7-C8 179°; C6-N7-C8-N9 -170°; C10-N11-C12-O13 -2°; N11-C12-C14-C15 -75°; C12-C14-C15-C16 -64° | 1.4
- 3: O5-C6-N7-C8 -2°; C6-N7-C8-N9 -180°; C10-N11-C12-O13 -1°; N11-C12-C14-C15 174°; C12-C14-C15-C16 -71° | 3.4
- 4: O5-C6-N7-C8 3°; C6-N7-C8-N9 178°; C10-N11-C12-O13 0°; N11-C12-C14-C15 -173°; C12-C14-C15-C16 -165° | 3.5
- 5: O5-C6-N7-C8 1°; C6-N7-C8-N9 174°; C10-N11-C12-O13 2°; N11-C12-C14-C15 74°; C12-C14-C15-C16 179° | 3.5

## CC#CCc1cccc(C(C)=O)c1

- 1: C3-C4-C5-C6 -176°; C8-C9-C10-C11 177° | 0.0
- 2: C3-C4-C5-C6 -4°; C8-C9-C10-C11 1° | 0.6
- 3: C3-C4-C5-C6 -84°; C8-C9-C10-C11 1° | 3.5
- 4: C3-C4-C5-C6 84°; C8-C9-C10-C11 179° | 3.7
- 5: C3-C4-C5-C6 93°; C8-C9-C10-C11 -2° | 3.7

## COC/C(CCc1ccccc1)=N\O

- 1: C1-O2-C3-C4 179°; O2-C3-C4-C5 8°; C3-C4-C5-C6 73°; C4-C5-C6-C7 -177°; C5-C6-C7-C8 87° | 0.0
- 2: C1-O2-C3-C4 180°; O2-C3-C4-C5 7°; C3-C4-C5-C6 68°; C4-C5-C6-C7 55°; C5-C6-C7-C8 -105° | 0.8
- 3: C1-O2-C3-C4 -180°; O2-C3-C4-C5 -13°; C3-C4-C5-C6 -67°; C4-C5-C6-C7 -58°; C5-C6-C7-C8 -73° | 0.8
- 4: C1-O2-C3-C4 -72°; O2-C3-C4-C5 -60°; C3-C4-C5-C6 144°; C4-C5-C6-C7 -64°; C5-C6-C7-C8 109° | 2.6
- 5: C1-O2-C3-C4 -77°; O2-C3-C4-C5 -33°; C3-C4-C5-C6 -57°; C4-C5-C6-C7 -57°; C5-C6-C7-C8 -61° | 2.8

## C=C(OB(O)c1nsnc1C(=O)Oc1[nH]nnc1C(C)=O)C(=O)O

- 1: C1-C2-O3-B4 -89°; C2-O3-B4-O5 179°; O3-B4-O5-H27 -177°; O3-B4-C6-N7 -51°; N9-C10-C11-O12 153°; hydrogen bond O5-H···O21 1.88 Å | 0.0
- 2: C1-C2-O3-B4 -117°; C2-O3-B4-O5 8°; O3-B4-O5-H27 -179°; O3-B4-C6-N7 -7°; N9-C10-C11-O12 -170°; hydrogen bond O5-H···O12 1.78 Å; hydrogen bond N15-H···O12 2.10 Å | 4.7
- 3: C1-C2-O3-B4 -106°; C2-O3-B4-O5 -175°; O3-B4-O5-H27 1°; O3-B4-C6-N7 -96°; N9-C10-C11-O12 178°; hydrogen bond N15-H···O12 2.08 Å | 12.8
- 4: C1-C2-O3-B4 -102°; C2-O3-B4-O5 -176°; O3-B4-O5-H27 0°; O3-B4-C6-N7 -90°; N9-C10-C11-O12 174°; hydrogen bond N15-H···O12 2.08 Å | 13.1
- 5: C1-C2-O3-B4 -137°; C2-O3-B4-O5 -162°; O3-B4-O5-H27 6°; O3-B4-C6-N7 12°; N9-C10-C11-O12 56°; hydrogen bond N15-H···O12 2.10 Å | 17.2

## C#CCc1cccc(/C=C/O)c1

- 1: C2-C3-C4-C5 -93°; C7-C8-C9-C10 159°; C9-C10-O11-H21 -1° | 0.0
- 2: C2-C3-C4-C5 -97°; C7-C8-C9-C10 -19°; C9-C10-O11-H21 -1° | 0.0
- 3: C2-C3-C4-C5 -90°; C7-C8-C9-C10 17°; C9-C10-O11-H21 1° | 0.2
- 4: C2-C3-C4-C5 -96°; C7-C8-C9-C10 157°; C9-C10-O11-H21 174° | 4.1
- 5: C2-C3-C4-C5 84°; C7-C8-C9-C10 -23°; C9-C10-O11-H21 175° | 4.6